Pair of linked rings of single atoms of C, Cl and Mg, C8Cl12Mg4, computed

Start (Å):
Cl 3.69 -0.02 -0.07
C 3.03 1.69 0.07
Cl 1.74 2.96 0.06
C -0.05 3.38 0.02
Cl -1.79 3.06 -0.08
C -3.11 1.69 -0.03
Mg -3.46 -0.01 -0.01
C -2.99 -1.69 0.03
C -1.86 -3.11 -0.05
Cl -0.02 -3.41 0.04
Cl 1.70 -3.03 0.01
Cl 2.96 -1.67 0.00
Cl 7.22 0.01 -0.10
Mg 6.65 -0.08 1.78
C 5.24 -0.02 2.91
Cl 3.66 -0.01 3.38
C 1.71 -0.07 3.11
Cl 0.64 0.01 1.74
Mg 0.11 -0.05 0.09
C 0.51 -0.00 -1.67
Cl 1.77 0.14 -3.23
Mg 3.59 0.14 -3.52
Cl 5.26 0.00 -2.86
Cl 6.61 0.04 -1.68

Relaxed: C5Cl9Mg4, CCl2 and C2Cl
Energy released: 5386 kJ/mol, ±2%

Relaxed positions (Å):
Cl 4.11 3.54 -0.85
C 3.00 2.43 -1.57
Cl -0.14 2.96 0.02
C -0.56 4.24 -1.04
Cl -0.29 3.75 -2.66
C 0.74 -0.90 -1.50
Mg 0.40 -1.77 0.39
C -0.55 -3.20 1.48
C -1.17 -4.06 2.08
Cl -1.99 -5.24 2.89
Cl 2.06 -4.79 -0.49
Cl 2.97 -3.14 0.14
Cl 7.39 0.76 2.56
Mg 5.36 0.58 1.82
C 3.72 0.61 3.33
Cl 3.04 -0.73 3.99
C 1.71 -1.74 4.11
Cl 1.21 0.24 1.52
Mg 2.10 0.71 -0.67
C 0.93 -0.11 -2.44
Cl 0.21 2.17 -5.79
Mg 1.07 1.31 -3.96
Cl 3.15 2.56 -3.36
Cl 4.33 -0.23 -0.07

Heated to 2200 K, 1.5 ps at each temperature: C7Cl8Mg4, CCl2 and Cl2


Spider of single atoms of O and P, P22O16

Start (Å):
P 0.94 1.42 -0.08
P -0.35 1.63 -0.04
P -1.47 0.65 0.00
P -1.40 -0.75 -0.01
P -0.36 -1.65 0.04
P 1.02 -1.47 0.07
O 3.00 1.19 0.84
O 4.26 1.84 1.33
O 5.35 2.26 0.13
O 6.42 2.68 -1.12
P 1.29 3.09 0.82
P 1.80 4.33 1.36
P 2.15 5.37 0.08
P 2.52 6.38 -1.21
O -1.31 3.05 0.84
O -1.73 4.33 1.34
O -2.28 5.41 -0.04
O -2.84 6.39 -1.16
P -3.02 1.31 0.83
P -4.32 1.79 1.36
P -5.35 2.29 0.17
P -6.36 2.49 -1.06
O -3.05 -1.28 0.81
O -4.33 -1.81 1.35
O -5.41 -2.15 -0.05
O -6.37 -2.57 -1.06
P -1.27 -2.97 0.95
P -1.79 -4.18 1.34
P -2.04 -5.42 -0.05
P -2.54 -6.44 -1.12
O 1.35 -2.98 0.78
O 1.82 -4.38 1.32
O 2.31 -5.45 0.07
O 2.71 -6.37 -1.23
P 3.04 -1.19 0.81
P 4.42 -1.78 1.38
P 5.37 -2.23 0.02
P 6.37 -2.68 -1.13

Relaxed: P16O, P2O3, 6 O2 (oxygen) and 2 P2
Energy released: 167.2 eV, ±2%

Heated to 2200 K, 1.5 ps at each temperature: P14O, P2O3, 6 O2 (oxygen) and 3 P2


Spring of single atoms of C, C25

Start (Å):
C (2.09, 0.02, -0.00); C (1.65, 1.22, 0.33); C (0.51, 1.95, 0.57); C (-0.71, 1.93, 0.77); C (-1.62, 1.05, 1.13); C (-2.06, -0.14, 1.31); C (-1.52, -1.47, 1.72); C (-0.42, -1.92, 1.96); C (0.89, -1.86, 2.21); C (1.81, -0.86, 2.51); C (1.96, 0.34, 2.69); C (1.48, 1.46, 3.09); C (0.24, 1.91, 3.17); C (-0.99, 1.67, 3.50); C (-1.94, 0.82, 3.78); C (-1.98, -0.54, 4.10); C (-1.27, -1.47, 4.36); C (-0.12, -2.00, 4.48); C (1.20, -1.60, 4.84); C (1.86, -0.51, 5.23); C (1.89, 0.76, 5.46); C (1.11, 1.66, 5.72); C (-0.19, 2.03, 5.92); C (-1.35, 1.49, 6.16); C (-1.86, 0.38, 6.46)

Relaxed: C25
Energy released: 1348 kJ/mol, ±2%

Relaxed positions (Å):
C (-3.50, -0.80, -11.59); C (-3.12, -0.67, -10.36); C (-2.75, -0.54, -9.13); C (-2.39, -0.41, -7.92); C (-2.02, -0.29, -6.70); C (-1.66, -0.17, -5.48); C (-1.30, -0.05, -4.27); C (-0.95, 0.06, -3.03); C (-0.61, 0.17, -1.82); C (-0.28, 0.27, -0.57); C (0.03, 0.36, 0.65); C (0.32, 0.44, 1.91); C (0.59, 0.51, 3.14); C (0.83, 0.58, 4.41); C (1.04, 0.62, 5.65); C (1.23, 0.66, 6.93); C (1.38, 0.68, 8.18); C (1.51, 0.69, 9.47); C (1.61, 0.69, 10.73); C (1.69, 0.68, 12.02); C (1.75, 0.65, 13.28); C (1.79, 0.62, 14.58); C (1.82, 0.58, 15.84); C (1.84, 0.53, 17.14); C (1.85, 0.48, 18.42)